Enthalpies of homolysis of CCOC(=O)C(N)CN, calculated (gas phase, 298.15 K, some bonds left out, machine-learned potential, ±2 kJ/mol):

bond	radicals formed	enthalpy of homolysis (kJ/mol)
C-C	CCOC(=O)[CH]N + [CH2]N	271
C-H	CCOC(=O)[C](N)CN + hydrogen atom, [H]	331
C-N	CCOC(=O)[CH]CN + amino radical, [NH2]	346
C-C	CCO[C]=O + N[CH]CN	357
C-N	[CH2]C(N)C(=O)OCC + amino radical, [NH2]	366
C-C	methyl radical, [CH3] + [CH2]OC(=O)C(N)CN	379
C-H	CCOC(=O)C(N)[CH]N + hydrogen atom, [H]	382
C-H	C[CH]OC(=O)C(N)CN + hydrogen atom, [H]	410
C-O	CC[O] + NCC(N)[C]=O	415
N-H	CCOC(=O)C(N)C[NH] + hydrogen atom, [H]	421
N-H	CCOC(=O)C([NH])CN + hydrogen atom, [H]	424
C-H	[CH2]COC(=O)C(N)CN + hydrogen atom, [H]	430